## Isomers, computed (isolated molecules, 298.15 K)

### C10H17ClO4S (±0.3 kcal/mol)

{"isomer": "CS(=O)(=O)[C@]1(Cl)CC[C@H]2OCC[C@@]21CCO", "delta_h_relative_to_the_lowest_isomer_listed_kcal_per_mol": 17.3}
{"isomer": "CS(=O)(=O)[C@]1(Cl)CC[C@@H]2OCC[C@]21CCO", "delta_h_relative_to_the_lowest_isomer_listed_kcal_per_mol": 13.9}
{"isomer": "CS(=O)(=O)[C@]1(Cl)CC[C@H]2OCC[C@]21CCO", "delta_h_relative_to_the_lowest_isomer_listed_kcal_per_mol": 1.9}
{"isomer": "CS(=O)(=O)[C@]1(Cl)CC[C@@H]2OCC[C@@]21CCO", "delta_h_relative_to_the_lowest_isomer_listed_kcal_per_mol": 0.0}

### C12H8F3NO (±0.7 kcal/mol)

{"isomer": "FC(F)(F)Oc1ccc(-c2ccncc2)cc1", "delta_h_relative_to_the_lowest_isomer_listed_kcal_per_mol": 25.7}
{"isomer": "CC(=O)c1ccc2ccc(C(F)(F)F)nc2c1", "delta_h_relative_to_the_lowest_isomer_listed_kcal_per_mol": 16.5}
{"isomer": "CC(=O)c1ccc2ccc(C(F)(F)F)cc2n1", "delta_h_relative_to_the_lowest_isomer_listed_kcal_per_mol": 14.0}
{"isomer": "NC(=O)c1cccc2ccc(C(F)(F)F)cc12", "delta_h_relative_to_the_lowest_isomer_listed_kcal_per_mol": 0.8}
{"isomer": "NC(=O)c1ccc2cccc(C(F)(F)F)c2c1", "delta_h_relative_to_the_lowest_isomer_listed_kcal_per_mol": 0.0}

### C6H12OSi (±0.18 kcal/mol)

{"isomer": "O[C@H]1CCC=C[C@@H]1[SiH3]", "delta_h_relative_to_the_lowest_isomer_listed_kcal_per_mol": 0.2}
{"isomer": "O[C@H]1CCC=C[C@H]1[SiH3]", "delta_h_relative_to_the_lowest_isomer_listed_kcal_per_mol": 0.0}

### C10H13F2N3OS (±0.3 kcal/mol)

{"isomer": "FC(F)c1csc(/N=C\\NN[C@H]2CCOC2)c1", "delta_h_relative_to_the_lowest_isomer_listed_kcal_per_mol": 3.2}
{"isomer": "FC(F)c1csc(/N=C/NN[C@H]2CCOC2)c1", "delta_h_relative_to_the_lowest_isomer_listed_kcal_per_mol": 0.0}

### C7H8ClF (±0.19 kcal/mol)

{"isomer": "FC[C@@H]1C=C[C@H](Cl)C=C1", "delta_h_relative_to_the_lowest_isomer_listed_kcal_per_mol": 0.0}
{"isomer": "FC[C@@H]1C=C[C@@H](Cl)C=C1", "delta_h_relative_to_the_lowest_isomer_listed_kcal_per_mol": 0.0}

### C10H12O2 (±0.2 kcal/mol)

{"isomer": "C=C/C=C(\\C(C)=O)C(=O)C1CC1", "delta_h_relative_to_the_lowest_isomer_listed_kcal_per_mol": 0.5}
{"isomer": "C=C/C=C(/C(C)=O)C(=O)C1CC1", "delta_h_relative_to_the_lowest_isomer_listed_kcal_per_mol": 0.0}

### C12H24NOP (±0.2 kcal/mol)

{"isomer": "C=C[C@@]1(CO)CC[C@H](N(C)P(C)C)CC1", "delta_h_relative_to_the_lowest_isomer_listed_kcal_per_mol": 3.8}
{"isomer": "C=C[C@@]1(CO)CC[C@@H](N(C)P(C)C)CC1", "delta_h_relative_to_the_lowest_isomer_listed_kcal_per_mol": 0.0}

### C5H8 (±0.2 kcal/mol)

{"isomer": "CCC1C=C1", "delta_h_relative_to_the_lowest_isomer_listed_kcal_per_mol": 47.1}
{"isomer": "CCC1=CC1", "delta_h_relative_to_the_lowest_isomer_listed_kcal_per_mol": 44.2}
{"isomer": "C#CCCC", "delta_h_relative_to_the_lowest_isomer_listed_kcal_per_mol": 26.2}
{"isomer": "C=C=CCC", "delta_h_relative_to_the_lowest_isomer_listed_kcal_per_mol": 25.2}
{"isomer": "isopropylacetylene, C#CC(C)C", "delta_h_relative_to_the_lowest_isomer_listed_kcal_per_mol": 25.1}
{"isomer": "CC=C=CC", "delta_h_relative_to_the_lowest_isomer_listed_kcal_per_mol": 23.9}
{"isomer": "C[C@H]1C=CC1", "delta_h_relative_to_the_lowest_isomer_listed_kcal_per_mol": 23.0}
{"isomer": "vinylcyclopropane, C=CC1CC1", "delta_h_relative_to_the_lowest_isomer_listed_kcal_per_mol": 22.8}
{"isomer": "CC#CCC", "delta_h_relative_to_the_lowest_isomer_listed_kcal_per_mol": 22.5}
{"isomer": "C=CCC=C", "delta_h_relative_to_the_lowest_isomer_listed_kcal_per_mol": 16.9}
{"isomer": "C=C/C=C/C", "delta_h_relative_to_the_lowest_isomer_listed_kcal_per_mol": 10.2}
{"isomer": "C1=CCCC1", "delta_h_relative_to_the_lowest_isomer_listed_kcal_per_mol": 0.0}